A molecule relaxed and distorted, calculated positions (Å). Atoms in the order of the SMILES, hydrogens last

## OB(O)/C=C/C=C/B(O)O

Relaxed:
{"atoms": ["O", "B", "O", "C", "C", "C", "C", "B", "O", "O", "H", "H", "H", "H", "H", "H", "H", "H"],
 "positions": [[2.641, 1.236, 2.212], [2.911, 1.044, 0.884], [4.132, 1.286, 0.314], [1.778, 0.521, -0.035], [0.54, 0.246, 0.417], [-0.54, -0.243, -0.419], [-1.777, -0.52, 0.035], [-2.912, -1.043, -0.883], [-4.128, -1.302, -0.31], [-2.646, -1.222, -2.215], [3.375, 1.558, 2.735], [4.806, 1.61, 0.914], [1.98, 0.367, -1.09], [0.314, 0.391, 1.47], [-0.316, -0.388, -1.472], [-1.977, -0.368, 1.091], [-4.8, -1.622, -0.912], [-3.379, -1.551, -2.735]]}

1.598 eV higher:
{"atoms": ["O", "B", "O", "C", "C", "C", "C", "B", "O", "O", "H", "H", "H", "H", "H", "H", "H", "H"],
 "positions": [[2.641, 1.236, 2.212], [2.667, 0.996, 0.998], [4.132, 1.286, 0.314], [1.778, 0.521, -0.035], [0.54, 0.246, 0.417], [-0.54, -0.243, -0.419], [-1.777, -0.52, 0.035], [-2.912, -1.043, -0.883], [-4.128, -1.302, -0.31], [-2.646, -1.222, -2.215], [3.375, 1.558, 2.735], [4.806, 1.61, 0.914], [1.98, 0.367, -1.09], [0.314, 0.391, 1.47], [-0.316, -0.388, -1.472], [-1.977, -0.368, 1.091], [-4.8, -1.622, -0.912], [-3.379, -1.551, -2.735]]}